## Geometry, computed (isolated molecules, Å, at the energy minimum)

46
C18H22N2O4
C -0.90 -1.70 -0.38
H 3.62 -2.01 3.59
C -0.35 1.95 -0.96
C -2.73 -1.19 -2.69
C -1.87 1.12 -2.63
O 4.71 1.83 1.49
H 0.67 -2.72 3.19
H -2.15 -0.88 -4.72
H 2.76 -3.31 4.42
C -3.08 -1.07 -4.17
H -4.74 -2.45 -4.15
C 1.65 -2.41 2.83
H -0.59 3.41 3.06
H -1.48 -2.51 -0.78
H 1.47 3.38 1.97
C 0.62 0.40 0.73
C 2.65 -2.33 3.96
O -3.18 -2.12 -2.04
C 0.70 -0.89 1.23
N 3.75 2.48 1.11
C -0.16 2.46 2.77
C -3.81 -2.29 -4.69
C -0.06 -1.94 0.68
H 1.96 1.00 2.24
C -1.13 2.17 -2.06
H -1.19 3.16 -2.48
H 1.98 -3.11 2.06
H -2.48 1.33 -3.50
O 3.59 3.68 1.30
H 2.35 2.39 -0.44
C 1.52 1.46 1.35
C -0.24 0.65 -0.38
H -3.69 -0.18 -4.30
H 0.00 -2.94 1.08
H 2.31 -1.63 4.71
H -3.20 -3.19 -4.56
H 0.17 2.76 -0.49
N 0.80 2.68 1.69
H -0.96 1.81 2.41
C 2.67 1.75 0.38
O 1.56 -1.10 2.27
C -1.85 -0.14 -2.09
H 0.29 1.99 3.65
H 3.11 0.83 0.03
H -4.03 -2.17 -5.75
C -1.02 -0.41 -0.95

Structure: CCOc1ccc2c(C(=O)CC)cccc2c1[C@@H](C[N+](=O)[O-])NC